Calculated positions (Å), relaxed positions (Å), forces (meV/Å, ±9) and work on the way back, half of force times distance (meV), distorted molecules. Atoms in the order of the SMILES, hydrogens last

C=CCSSC

atom x y z x0 y0 z0 Fx Fy Fz work
C1 0.661 0.792 1.600 0.605 0.784 1.656 -860 3238 -1228 -23
C2 1.311 0.369 0.516 1.195 0.058 0.707 -2408 -13211 26435 4719
C3 1.342 0.660 -0.595 1.492 0.582 -0.654 4712 5859 -21674 764
S4 0.578 -0.099 -1.931 0.525 -0.242 -1.966 -2799 -2145 -1569 255
S5 -1.494 0.191 -1.640 -1.378 0.339 -1.569 1615 2337 -2111 192
C6 -2.079 -0.942 -0.496 -2.005 -1.001 -0.528 854 1163 -2916 44
H7 0.433 0.373 2.552 0.392 0.369 2.631 473 -646 213 0
H8 0.218 1.770 1.394 0.324 1.813 1.478 -178 304 705 27
H9 1.478 -0.901 0.945 1.457 -0.977 0.896 501 2985 -2046 -69
H10 2.428 0.241 -0.933 2.527 0.382 -0.942 -1336 1922 -232 70
H11 1.074 1.678 -0.743 1.313 1.653 -0.716 682 1536 -349 58
H12 -3.028 -0.717 -0.370 -3.061 -0.787 -0.366 -4436 715 969 50
H13 -1.496 -0.925 0.259 -1.483 -1.024 0.423 3203 902 6011 469
H14 -1.872 -1.838 -0.824 -1.903 -1.949 -1.047 -24 -4959 -2208 522

Sum of the work: 7077 meV. Energy above the relaxed shape: 6524 meV

C=C[C@@H](COC)S/C=C/Oc1ccccc1

atom x y z x0 y0 z0 Fx Fy Fz work
C1 1.195 -1.668 0.207 1.225 -1.692 0.181 -963 -2832 -3206 61
C2 0.656 -1.469 1.379 0.635 -1.381 1.336 -590 1473 96 69
C3 -0.723 -1.739 1.688 -0.794 -1.675 1.638 -2108 178 -3465 167
C4 -0.891 -2.312 3.006 -0.993 -2.332 2.991 -6704 -440 -1751 359
O5 -0.483 -1.451 3.909 -0.537 -1.454 3.992 -105 1358 4318 180
C6 -0.809 -1.939 5.240 -0.740 -1.988 5.280 2453 -3697 -871 158
S7 -1.838 -0.059 1.529 -1.778 -0.123 1.607 885 -1648 3787 227
C8 -1.949 0.115 -0.092 -1.862 0.097 -0.128 3005 2986 -2010 140
C9 -1.141 1.043 -0.689 -1.123 1.040 -0.713 -709 -483 -613 2
O10 -1.248 1.246 -2.087 -1.259 1.321 -2.039 1612 1029 895 51
C11 -0.054 1.789 -2.721 -0.144 1.804 -2.684 -6324 1430 -2533 248
C12 1.102 1.484 -2.262 1.147 1.478 -2.287 4055 491 -205 92
C13 2.214 1.986 -2.939 2.224 1.987 -3.009 -5078 2962 -4545 135
C14 2.090 2.735 -4.127 2.014 2.796 -4.117 -1225 2034 -1088 103
C15 0.745 3.164 -4.557 0.712 3.098 -4.511 2835 -1426 1257 29
C16 -0.308 2.670 -3.938 -0.371 2.606 -3.797 -951 -3563 5255 514
H17 0.752 -2.359 -0.651 0.684 -2.202 -0.606 442 1663 2041 161
H18 2.176 -1.413 -0.008 2.262 -1.450 -0.004 1752 691 -221 62
H19 1.125 -0.831 2.087 1.181 -0.859 2.113 759 244 595 26
H20 -1.191 -2.369 0.837 -1.215 -2.332 0.874 642 736 1563 35
H21 -0.520 -3.261 3.001 -0.428 -3.272 3.024 1795 -2739 547 104
H22 -2.129 -2.561 3.066 -2.055 -2.558 3.140 2673 715 268 110
H23 -0.006 -2.871 5.414 -0.200 -2.931 5.405 -2572 1323 -613 213
H24 -1.875 -2.234 5.491 -1.802 -2.163 5.468 1306 535 -862 77
H25 -0.334 -1.368 5.962 -0.364 -1.261 5.994 88 2173 1118 133
H26 -2.520 -0.439 -0.706 -2.535 -0.516 -0.714 -2113 -2038 -1816 102
H27 -0.491 1.660 -0.031 -0.424 1.656 -0.161 -251 -208 -1058 61
H28 1.273 0.911 -1.435 1.310 0.824 -1.442 141 -1526 2035 62
H29 3.117 1.752 -2.813 3.229 1.738 -2.703 6932 -2176 2150 522
H30 2.895 3.243 -4.825 2.854 3.184 -4.674 -1074 -1619 2093 228
H31 0.581 3.855 -5.288 0.539 3.726 -5.374 86 1602 -2125 -14
H32 -1.360 2.787 -3.975 -1.388 2.834 -4.081 -694 775 -1036 83

Sum of the work: 4500 meV. Energy above the relaxed shape: 4626 meV

CP(C)[C@@H]1CCC=C[C@@H]1Cl

atom x y z x0 y0 z0 Fx Fy Fz work
C1 -2.472 -1.088 0.698 -2.472 -1.088 0.698 1 -24 14 0
P2 -0.944 -1.632 -0.174 -0.944 -1.632 -0.174 -7 8 13 0
C3 -0.156 -2.539 1.218 -0.156 -2.539 1.218 20 10 -9 0
C4 -0.013 -0.027 -0.067 -0.013 -0.027 -0.067 43 4 -12 0
C5 -0.465 0.943 -1.155 -0.465 0.943 -1.155 -466 -49 -110 0
C6 0.131 2.326 -0.922 0.131 2.326 -0.922 -1239 -722 -139 0
C7 1.537 2.155 -0.605 1.595 2.246 -0.612 2209 5987 -732 339
C8 2.216 1.116 -0.268 2.216 1.116 -0.268 557 -2876 669 0
C9 1.502 -0.186 -0.102 1.502 -0.186 -0.102 156 -358 131 0
Cl10 2.030 -1.297 -1.440 2.030 -1.297 -1.440 -6 -28 -10 0
H11 -3.104 -1.960 0.871 -3.104 -1.960 0.871 0 11 -4 0
H12 -2.257 -0.615 1.658 -2.257 -0.615 1.658 1 -2 -5 0
H13 -3.034 -0.394 0.076 -3.034 -0.394 0.076 -2 8 -4 0
H14 -0.771 -3.405 1.459 -0.771 -3.405 1.459 -4 -11 -2 0
H15 0.827 -2.901 0.917 0.827 -2.901 0.917 -12 6 4 0
H16 -0.059 -1.921 2.113 -0.059 -1.921 2.113 -1 5 -3 0
H17 -0.233 0.415 0.915 -0.233 0.415 0.915 -8 1 6 0
H18 -1.554 1.002 -1.186 -1.554 1.002 -1.186 -19 -64 -19 0
H19 -0.137 0.555 -2.123 -0.137 0.555 -2.123 1 18 26 0
H20 -0.018 2.955 -1.802 -0.018 2.955 -1.802 179 -15 45 0
H21 -0.387 2.828 -0.099 -0.387 2.828 -0.099 40 0 22 0
H22 2.174 3.159 -0.678 2.174 3.159 -0.678 -1352 -2046 152 0
H23 3.284 1.107 -0.094 3.284 1.107 -0.094 -64 184 -42 0
H24 1.848 -0.689 0.798 1.848 -0.689 0.798 -27 -47 10 0

Sum of the work: 339 meV. Energy above the relaxed shape: 359 meV